Distorted molecules, calculated positions (Å) and forces (eV/Å, ±0.009). Atoms in the order of the SMILES, hydrogens last

N#C[C@@](O)(CF)Cc1ccc(N)cc1:

Energy above the relaxed shape: 1.890 eV

atom x y z Fx Fy Fz
N1 2.552 0.784 2.047 0.003 0.006 0.006
C2 1.752 1.324 1.410 -0.003 0.027 -0.019
C3 0.724 2.001 0.582 0.133 0.354 0.143
O4 -0.498 2.071 1.279 0.038 -0.015 -0.066
C5 1.124 3.457 0.377 0.021 -0.013 0.010
F6 2.315 3.519 -0.313 -0.021 0.012 0.020
C7 0.580 1.271 -0.763 2.953 3.046 -0.229
C8 0.278 -0.065 -0.584 -11.605 -1.653 -0.884
C9 -1.374 -0.317 -0.673 3.008 -0.318 0.413
C10 -1.925 -1.577 -0.476 0.261 1.670 -0.273
C11 -1.103 -2.671 -0.200 1.403 -0.659 0.259
N12 -1.651 -3.926 0.057 -0.067 0.083 -0.064
C13 0.278 -2.468 -0.128 -1.421 -0.705 0.011
C14 0.817 -1.207 -0.323 4.569 -1.666 0.655
H15 -0.878 1.185 1.293 -0.052 -0.075 0.006
H16 0.349 3.950 -0.208 -0.016 0.017 -0.008
H17 1.246 3.954 1.337 -0.009 0.004 -0.012
H18 -0.080 1.883 -1.379 -0.185 -0.473 0.001
H19 1.556 1.236 -1.244 0.388 0.883 -0.095
H20 -2.028 0.514 -0.902 0.110 0.119 -0.044
H21 -2.996 -1.715 -0.541 -0.063 0.022 -0.021
H22 -1.027 -4.698 -0.108 -0.017 0.035 0.030
H23 -2.554 -4.084 -0.356 -0.016 0.003 -0.008
H24 0.929 -3.305 0.089 0.011 0.108 -0.019
H25 1.889 -1.076 -0.258 0.577 -0.812 0.191

CC/C=C(\O)CCOC:

Energy above the relaxed shape: 0.292 eV

atom x y z Fx Fy Fz
C1 2.149 2.614 1.163 -0.406 0.965 0.069
C2 2.312 1.684 0.005 1.780 -4.211 2.029
C3 1.075 1.270 -0.662 -0.795 0.667 -0.600
C4 0.504 0.062 -0.685 0.207 -0.071 0.139
O5 1.102 -1.003 -0.069 -0.005 0.029 -0.022
C6 -0.781 -0.237 -1.397 -0.015 0.023 -0.026
C7 -1.836 -0.853 -0.496 -0.008 0.004 0.011
O8 -1.396 -2.149 -0.118 0.004 -0.022 0.003
C9 -2.275 -2.756 0.806 0.024 0.000 -0.004
H10 1.719 3.536 0.773 -0.063 0.275 0.295
H11 3.092 2.861 1.650 0.030 -0.070 -0.094
H12 1.467 2.222 1.917 0.021 -0.077 -0.090
H13 2.779 0.677 0.452 -0.838 1.921 -0.889
H14 3.078 1.989 -0.671 0.359 0.644 -0.687
H15 0.564 2.069 -1.184 -0.283 -0.093 -0.146
H16 0.446 -1.708 -0.002 -0.017 -0.016 0.007
H17 -0.595 -0.933 -2.220 0.006 0.012 0.011
H18 -1.174 0.686 -1.821 0.006 -0.002 0.001
H19 -1.984 -0.238 0.400 0.000 0.000 -0.008
H20 -2.794 -0.934 -1.021 0.015 0.010 0.004
H21 -2.328 -2.178 1.732 -0.005 -0.002 0.001
H22 -3.279 -2.842 0.383 -0.011 -0.004 -0.001
H23 -1.889 -3.748 1.020 -0.003 0.015 -0.001

N/C=C/C=C/c1ccncc1:

Energy above the relaxed shape: 6.645 eV

atom x y z Fx Fy Fz
N1 0.294 -3.620 2.988 0.652 -10.653 -2.731
C2 0.271 -2.529 2.398 -2.495 12.496 0.150
C3 0.238 -1.974 1.122 1.318 -10.218 1.385
C4 0.040 -0.773 0.624 -0.010 2.831 0.647
C5 0.091 -0.329 -0.594 0.417 -1.598 -4.069
C6 -0.031 0.965 -1.172 -0.019 2.773 -0.507
C7 0.115 1.189 -2.557 -2.148 -1.730 -1.428
C8 -0.213 2.434 -3.146 -0.942 -2.295 24.712
N9 -0.182 3.515 -2.228 -1.575 0.047 -2.291
C10 -0.328 3.348 -0.859 0.453 7.311 -5.233
C11 -0.256 2.190 -0.410 0.710 -9.584 6.461
H12 0.142 -4.558 2.266 0.869 3.279 2.429
H13 -0.117 -3.906 3.822 -0.638 0.598 1.614
H14 0.022 -1.592 3.253 0.907 -2.398 -2.082
H15 0.367 -2.904 0.460 -0.140 1.528 -0.150
H16 -0.055 -0.085 1.349 -0.608 2.773 2.710
H17 0.258 -1.157 -1.312 -0.063 0.723 -0.077
H18 0.136 0.315 -3.285 0.404 0.894 1.221
H19 -0.059 2.584 -3.939 3.131 4.174 -19.876
H20 -0.377 4.303 -0.265 -0.011 -1.259 -0.709
H21 -0.263 2.029 0.754 -0.213 0.311 -2.176

OCC/C=N\CC(F)F:

Energy above the relaxed shape: 0.220 eV

atom x y z Fx Fy Fz
O1 -1.522 -0.142 1.317 -0.328 0.776 -0.714
C2 -0.719 -1.242 1.634 -0.417 -1.126 -2.001
C3 0.729 -1.091 1.115 -0.861 -2.124 0.503
C4 0.758 -1.181 -0.371 0.422 -0.843 -0.111
N5 0.763 -0.258 -1.230 0.016 0.080 -0.844
C6 0.706 1.110 -0.850 0.271 1.618 0.680
C7 -0.347 1.801 -1.664 -0.429 -0.273 -1.310
F8 -1.562 1.247 -1.380 -0.349 0.161 0.432
F9 -0.424 3.140 -1.431 0.144 -0.548 0.293
H10 -1.608 -0.016 0.348 0.144 -0.269 0.892
H11 -1.177 -2.175 1.149 0.658 0.904 0.905
H12 -0.740 -1.321 2.699 0.048 -0.203 0.599
H13 1.127 -0.207 1.509 0.698 1.284 0.436
H14 1.278 -1.966 1.538 -0.138 0.655 -0.362
H15 0.805 -2.195 -0.805 -0.150 0.354 0.356
H16 0.470 1.322 0.201 0.065 -0.155 -0.048
H17 1.638 1.648 -1.091 -0.098 -0.467 0.058
H18 -0.236 1.645 -2.743 0.304 0.173 0.240

N#Cc1ccc([C@@H]2N[C@@H]2F)cc1:

Energy above the relaxed shape: 0.364 eV

atom x y z Fx Fy Fz
N1 4.427 -2.202 0.546 -0.003 0.003 0.004
C2 3.381 -1.730 0.388 0.011 -0.014 -0.003
C3 2.086 -1.148 0.188 -0.009 0.005 -0.007
C4 0.967 -1.971 0.050 0.017 0.009 0.016
C5 -0.280 -1.399 -0.151 0.018 0.019 0.003
C6 -0.426 -0.014 -0.217 0.176 -0.105 -0.286
C7 -1.780 0.554 -0.421 1.119 -1.071 -0.756
N8 -1.864 1.988 -0.783 1.174 0.435 -1.533
C9 -2.245 1.570 0.467 -6.149 0.381 1.886
F10 -1.624 2.001 1.548 1.336 0.375 0.723
C11 0.696 0.801 -0.079 0.022 -0.023 0.010
C12 1.948 0.240 0.123 -0.037 -0.006 0.013
H13 1.082 -3.044 0.095 -0.002 -0.002 0.004
H14 -1.147 -2.036 -0.263 -0.011 -0.013 -0.005
H15 -2.495 -0.122 -0.874 -0.081 0.041 0.213
H16 -2.611 2.181 -1.436 -0.016 0.104 0.264
H17 -3.408 1.590 0.711 2.408 -0.148 -0.536
H18 0.579 1.873 -0.142 0.019 0.004 -0.010
H19 2.820 0.868 0.227 0.008 0.005 0.001

C#CC/C(O)=C\[C@@H]1CO1:

Energy above the relaxed shape: 3.066 eV

atom x y z Fx Fy Fz
C1 -1.067 2.205 -2.710 -1.795 1.823 -2.701
C2 -0.492 1.716 -1.790 -0.173 0.128 -1.078
C3 0.051 1.123 -0.651 -1.800 0.123 2.420
C4 -0.924 0.095 -0.088 1.780 -4.335 3.936
O5 -2.238 0.380 -0.076 0.364 2.852 -3.179
C6 -0.524 -1.081 0.695 0.528 4.364 -4.106
C7 0.924 -1.477 0.764 -1.202 -1.749 -2.522
C8 1.489 -1.465 2.042 12.741 -7.688 -10.160
O9 1.921 -0.496 0.901 -0.837 -0.391 1.475
H10 -1.586 2.751 -3.534 0.896 -0.996 1.312
H11 0.963 0.678 -0.806 2.138 -0.842 -0.253
H12 0.135 1.960 0.057 0.354 -0.436 0.294
H13 -2.235 1.111 -0.837 -0.990 -1.910 2.116
H14 -1.271 -1.804 0.867 -0.712 -0.603 0.533
H15 1.289 -2.325 0.134 -0.734 0.694 0.133
H16 1.037 -1.055 2.641 -7.736 7.382 11.641
H17 2.461 -2.150 2.220 -2.823 1.585 0.139